# Electron affinities of radicals (calculated, gas phase, 298.15 K, machine-learned potential, ±2 kJ/mol)

radical: anion | electron affinity (kJ/mol)
[C]#CCC(CN)CS(C)=O: [C-]#CCC(CN)CS(C)=O | 324.9
C#CCC(C[NH])CS(C)=O: C#CCC(C[NH-])CS(C)=O | 136.1
C#CCC([CH]S(C)=O)CN: C#CCC([CH-]S(C)=O)CN | 181.8
C#CCC(CN)CS([CH2])=O: C#CCC(CN)CS([CH2-])=O | 184.7
[C]#CCC(CN)c1ccc([N+](=O)[O-])cc1: [C-]#CCC(CN)c1ccc([N+](=O)[O-])cc1 | 340.8
C#CCC(C[NH])c1ccc([N+](=O)[O-])cc1: C#CCC(C[NH-])c1ccc([N+](=O)[O-])cc1 | 159.4
[C]#CCC(F)CN: [C-]#CCC(F)CN | 317.5
C#CCC(F)C[NH]: C#CCC(F)C[NH-] | 121.2